# Effects of one substituent (computed, isolated molecules, 298.15 K, ±0.5 kcal/mol)

## Bond dissociation enthalpy

| substituent | molecule | product | bond dissociation enthalpy (kcal/mol) |
| --- | --- | --- | --- |
| phenoxy | CNC(=O)NOc1ccccc1 | CN[C]=O + [NH]Oc1ccccc1 | 77.1 |
| fluoro | CNC(=O)NF | CN[C]=O + [NH]F | 80.8 |
| ethyl | CCNC(=O)NC | CC[NH] + CN[C]=O | 93.5 |
| carboxymethyl | CNC(=O)NCC(=O)O | CN[C]=O + [NH]CC(=O)O | 94.2 |
| cyanomethyl | CNC(=O)NCC#N | CN[C]=O + N#CC[NH] | 94.3 |
| benzyl | CNC(=O)NCc1ccccc1 | CN[C]=O + [NH]Cc1ccccc1 | 94.3 |
| H | CNC(N)=O | CN[C]=O + [NH2] | 96.5 |
| silyl | CNC(=O)N[SiH3] | CN[C]=O + [NH][SiH3] | 103.1 |

| substituent | molecule | product | bond dissociation enthalpy (kcal/mol) |
| --- | --- | --- | --- |
| 2-thienyl | CC(C)(C)CC(Br)c1cccs1 | [CH2]C(C)(C)C + Br[CH]c1cccs1 | 75.3 |
| 4-cyanophenyl | CC(C)(C)CC(Br)c1ccc(C#N)cc1 | [CH2]C(C)(C)C + N#Cc1ccc([CH]Br)cc1 | 76.7 |
| 4-chlorophenyl | CC(C)(C)CC(Br)c1ccc(Cl)cc1 | [CH2]C(C)(C)C + Clc1ccc([CH]Br)cc1 | 77.3 |
| formyl | CC(C)(C)CC(Br)C=O | [CH2]C(C)(C)C + O=C[CH]Br | 80.9 |
| isopropyl | CC(C)C(Br)CC(C)(C)C | CC(C)[CH]Br + [CH2]C(C)(C)C | 87.1 |
| hydroxy | CC(C)(C)CC(O)Br | [CH2]C(C)(C)C + O[CH]Br | 87.6 |
| 2-hydroxyethyl | CC(C)(C)CC(Br)CCO | [CH2]C(C)(C)C + OCC[CH]Br | 87.8 |
| dimethylamino | CN(C)C(Br)CC(C)(C)C | CN(C)[CH]Br + [CH2]C(C)(C)C | 88.2 |
| H | CC(C)(C)CCBr | [CH2]C(C)(C)C + [CH2]Br | 89.5 |

## Deprotonation enthalpy

| substituent | molecule | product | deprotonation enthalpy (kcal/mol) |
| --- | --- | --- | --- |
| carbamoyl | Cc1ccc(C(N)(O)CC(N)=O)cc1 | Cc1ccc(C([NH-])(O)CC(N)=O)cc1 | 364.5 |
| 4-aminophenyl | Cc1ccc(C(N)(O)Cc2ccc(N)cc2)cc1 | Cc1ccc(C([NH-])(O)Cc2ccc(N)cc2)cc1 | 375.4 |
| cyclobutyl | Cc1ccc(C(N)(O)CC2CCC2)cc1 | Cc1ccc(C([NH-])(O)CC2CCC2)cc1 | 375.5 |
| isopropyl | Cc1ccc(C(N)(O)CC(C)C)cc1 | Cc1ccc(C([NH-])(O)CC(C)C)cc1 | 375.9 |
| ethyl | CCCC(N)(O)c1ccc(C)cc1 | CCCC([NH-])(O)c1ccc(C)cc1 | 377.5 |
| H | Cc1ccc(C(C)(N)O)cc1 | Cc1ccc(C(C)([NH-])O)cc1 | 378.0 |